Calculated isomers (isolated molecules, 298.15 K, ±0.011 eV)

C14H24S

| isomer | relative enthalpy (eV) |
| --- | --- |
| C1CC[C@@H]2CCCC[C@@]23SCC[C@H]3CC1 | 0.033 |
| C1CC[C@@H]2CCCC[C@]23SCC[C@H]3CC1 | 0.000 |
| C1CC[C@@H]2CCCC[C@@]23SCC[C@@H]3CC1 | 0.107 |
| C1CC[C@@H]2CCCC[C@]23SCC[C@@H]3CC1 | 0.119 |

C12H21ClN2S2Si

| isomer | relative enthalpy (eV) |
| --- | --- |
| C[C@@H](c1nc(Cl)ns1)[C@H]1CSCC[C@H]1[Si](C)(C)C | 0.078 |
| C[C@@H](c1nc(Cl)ns1)[C@@H]1CSCC[C@H]1[Si](C)(C)C | 0.021 |
| C[C@@H](c1nc(Cl)ns1)[C@@H]1CSCC[C@@H]1[Si](C)(C)C | 0.126 |
| C[C@@H](c1nc(Cl)ns1)[C@H]1CSCC[C@@H]1[Si](C)(C)C | 0.000 |

C9H10FN

| isomer | relative enthalpy (eV) |
| --- | --- |
| Nc1ccc(/C=C/CF)cc1 | 0.000 |
| Nc1ccc(/C=C\CF)cc1 | 0.081 |

C10H6ClN9O2

| isomer | relative enthalpy (eV) |
| --- | --- |
| O=C(C/C(=N/c1ccnc(Cl)n1)c1nnc[nH]1)c1nnon1 | 0.136 |
| O=C(C/C(=N\c1ccnc(Cl)n1)c1nnc[nH]1)c1nnon1 | 0.000 |